Reaction enthalpies from bond strengths, computed (gas phase, 298.15 K, bond dissociation enthalpies in kJ/mol, machine-learned potential, ±3 kJ/mol)

CC(=O)Cc1ccnc(C2CC2)n1 + Cl (hydrogen chloride) → CC(=O)Cc1ccnc(Cl)n1 + C1CC1 (cyclopropane)
Broken: C-C in CC(=O)Cc1ccnc(C2CC2)n1 476.1, Cl-H in Cl (hydrogen chloride) 431.1
Formed: C-Cl in CC(=O)Cc1ccnc(Cl)n1 391.2, C-H in C1CC1 (cyclopropane) 454.7
ΔH = 907.2 - 845.9 = 61.3 kJ/mol

CC(=O)Cc1nccc(-c2ccc(C#N)cc2)n1 + [H][H] (hydrogen) → CC(=O)Cc1ncccn1 + N#Cc1ccccc1 (benzonitrile)
Broken: C-C in CC(=O)Cc1nccc(-c2ccc(C#N)cc2)n1 478.8, H-H in [H][H] (hydrogen) 435.4
Formed: C-H in CC(=O)Cc1ncccn1 445.7, C-H in N#Cc1ccccc1 (benzonitrile) 473.4
ΔH = 914.2 - 919.1 = -4.9 kJ/mol